Conformers (computed, gas phase, atoms numbered as in the SMILES, hydrogens last, machine-learned potential, ±0.4 kJ/mol)

CS[C@H]1CCN[C@](/N=C\C2CCCCC2)(SC)C1:

| conformer | shape | energy above the lowest (kJ/mol) |
| --- | --- | --- |
| 1 | C1-S2-C3-C4 172°; N6-C7-N8-C9 -54°; N8-C9-C10-C11 118°; N6-C7-S16-C17 -174°; S2 on C3 equatorial; N8 on C7 equatorial; S16 on C7 axial; C9 on C10 equatorial | 0.00 |
| 2 | C1-S2-C3-C4 172°; N6-C7-N8-C9 -53°; N8-C9-C10-C11 116°; N6-C7-S16-C17 -174°; S2 on C3 equatorial; N8 on C7 equatorial; S16 on C7 axial; C9 on C10 axial | 11.64 |
| 3 | C1-S2-C3-C4 -64°; N6-C7-N8-C9 176°; N8-C9-C10-C11 123°; N6-C7-S16-C17 54° | 21.73 |
| 4 | C1-S2-C3-C4 169°; N6-C7-N8-C9 61°; N8-C9-C10-C11 123°; N6-C7-S16-C17 61°; S2 on C3 equatorial; N8 on C7 equatorial; S16 on C7 axial; C9 on C10 axial | 24.14 |

CS[C@H]1CCN[C@@](/N=C/C2CCCCC2)(SC)C1:

| conformer | shape | energy above the lowest (kJ/mol) |
| --- | --- | --- |
| 1 | C1-S2-C3-C4 169°; N6-C7-N8-C9 171°; N8-C9-C10-C11 -132°; N6-C7-S16-C17 59°; S2 on C3 equatorial; N8 on C7 axial; S16 on C7 equatorial; C9 on C10 axial | 0.00 |
| 2 | C1-S2-C3-C4 173°; N6-C7-N8-C9 26°; N8-C9-C10-C11 -121°; N6-C7-S16-C17 -57°; S2 on C3 equatorial; N8 on C7 axial; S16 on C7 equatorial; C9 on C10 axial | 4.00 |
| 3 | C1-S2-C3-C4 66°; N6-C7-N8-C9 23°; N8-C9-C10-C11 129°; N6-C7-S16-C17 -62°; S2 on C3 equatorial; N8 on C7 axial; S16 on C7 equatorial; C9 on C10 axial | 7.74 |
| 4 | C1-S2-C3-C4 68°; N6-C7-N8-C9 148°; N8-C9-C10-C11 126°; N6-C7-S16-C17 -62°; S2 on C3 equatorial; N8 on C7 axial; S16 on C7 equatorial; C9 on C10 axial | 9.32 |
| 5 | C1-S2-C3-C4 -65°; N6-C7-N8-C9 52°; N8-C9-C10-C11 131°; N6-C7-S16-C17 178°; S2 on C3 equatorial; N8 on C7 axial; S16 on C7 equatorial; C9 on C10 axial | 19.02 |

CS[C@H]1CCN[C@H](NC[C@H]2CCOC2)C1:

| conformer | shape | energy above the lowest (kJ/mol) |
| --- | --- | --- |
| 1 | C1-S2-C3-C4 73°; N6-C7-N8-C9 175°; C7-N8-C9-C10 -174°; N8-C9-C10-C11 175°; S2 on C3 axial; N8 on C7 equatorial | 0.00 |
| 2 | C1-S2-C3-C4 68°; N6-C7-N8-C9 70°; C7-N8-C9-C10 179°; N8-C9-C10-C11 63°; S2 on C3 equatorial; N8 on C7 axial | 0.13 |
| 3 | C1-S2-C3-C4 66°; N6-C7-N8-C9 62°; C7-N8-C9-C10 54°; N8-C9-C10-C11 59°; S2 on C3 equatorial; N8 on C7 axial | 2.05 |
| 4 | C1-S2-C3-C4 -61°; N6-C7-N8-C9 68°; C7-N8-C9-C10 176°; N8-C9-C10-C11 180°; S2 on C3 equatorial; N8 on C7 axial | 2.12 |
| 5 | C1-S2-C3-C4 169°; N6-C7-N8-C9 165°; C7-N8-C9-C10 -175°; N8-C9-C10-C11 63°; S2 on C3 equatorial; N8 on C7 axial | 6.59 |

CS[C@H]1CCN[C@H](NC[C@@H]2CCOC2)C1:

| conformer | shape | energy above the lowest (kJ/mol) |
| --- | --- | --- |
| 1 | C1-S2-C3-C4 73°; N6-C7-N8-C9 73°; C7-N8-C9-C10 176°; N8-C9-C10-C11 50°; S2 on C3 axial; N8 on C7 equatorial; hydrogen bond N8-H···O13 2.23 Å | 0.00 |
| 2 | C1-S2-C3-C4 166°; N6-C7-N8-C9 72°; C7-N8-C9-C10 174°; N8-C9-C10-C11 50°; S2 on C3 axial; N8 on C7 equatorial; hydrogen bond N8-H···O13 2.21 Å | 0.85 |
| 3 | C1-S2-C3-C4 69°; N6-C7-N8-C9 -60°; C7-N8-C9-C10 164°; N8-C9-C10-C11 52°; S2 on C3 axial; N8 on C7 equatorial; hydrogen bond N8-H···O13 2.16 Å | 5.20 |
| 4 | C1-S2-C3-C4 -85°; N6-C7-N8-C9 170°; C7-N8-C9-C10 -107°; N8-C9-C10-C11 168°; S2 on C3 axial; N8 on C7 equatorial | 20.54 |
| 5 | C1-S2-C3-C4 72°; N6-C7-N8-C9 169°; C7-N8-C9-C10 -66°; N8-C9-C10-C11 -54°; S2 on C3 axial; N8 on C7 equatorial | 22.15 |